Enthalpies of isomers of C6H6O, computed (gas phase, 298.15 K, machine-learned potential, ±0.014 eV):

isomer,relative enthalpy (eV)
C#C[C@@H]1CCC1=O,0.000
C#CCCC=C=O,0.044
C#CC(=O)C1CC1,0.170
C#C/C=C\[C@@H]1CO1,0.906